Proton affinities of O=S(=O)(CC1CC1)NCBr, computed (isolated molecules, 298.15 K, ±2 kJ/mol)

ion formed	atom	proton affinity (kJ/mol)
O=S(=[OH+])(CC1CC1)NCBr	O	809